Conformers (calculated, isolated molecules, atoms numbered as in the SMILES, hydrogens last, from a machine-learned potential, ±0.1 kcal/mol)

Cl[C@H]1SCC[C@H]2c3ncncc3CC[C@@H]2S1:

conformer,shape,relative energy (kcal/mol)
1,differs in other angles,0.00
2,differs in other angles,3.63
3,differs in other angles,3.73
4,differs in other angles,4.48
5,differs in other angles,6.05

Cl[C@H]1SCC[C@@H]2c3ncncc3CC[C@H]2S1:

conformer,shape,relative energy (kcal/mol)
1,differs in other angles,0.00
2,differs in other angles,1.48
3,differs in other angles,2.46
4,differs in other angles,3.62
5,differs in other angles,3.96

CNc1cncs1:

conformer,shape,relative energy (kcal/mol)
1,C1-N2-C3-C4 11°,0.00
2,C1-N2-C3-C4 160°,0.84

O=C(/C=C(/O)c1ccc(F)cc1)Cc1cccs1:

conformer,shape,relative energy (kcal/mol)
1,O1-C2-C3-C4 -12°; C3-C4-O5-H20 169°; C3-C4-C6-C7 133°; O1-C2-C13-C14 113°; C2-C13-C14-C15 118°,0.00
2,O1-C2-C3-C4 -25°; C3-C4-O5-H20 167°; C3-C4-C6-C7 133°; O1-C2-C13-C14 98°; C2-C13-C14-C15 -71°,0.46
3,O1-C2-C3-C4 -155°; C3-C4-O5-H20 -167°; C3-C4-C6-C7 -123°; O1-C2-C13-C14 73°; C2-C13-C14-C15 -21°,0.63
4,O1-C2-C3-C4 158°; C3-C4-O5-H20 168°; C3-C4-C6-C7 -64°; O1-C2-C13-C14 -76°; C2-C13-C14-C15 19°,0.66

O=C(/C=C(\O)c1ccc(F)cc1)Cc1cccs1:

conformer,shape,relative energy (kcal/mol)
1,O1-C2-C3-C4 0°; C3-C4-O5-H20 0°; C3-C4-C6-C7 -14°; O1-C2-C13-C14 -152°; C2-C13-C14-C15 -105°; hydrogen bond O5-H···O1 1.62 Å,0.00
2,O1-C2-C3-C4 -1°; C3-C4-O5-H20 0°; C3-C4-C6-C7 -164°; O1-C2-C13-C14 121°; C2-C13-C14-C15 -75°; hydrogen bond O5-H···O1 1.63 Å,0.39
3,O1-C2-C3-C4 -1°; C3-C4-O5-H20 0°; C3-C4-C6-C7 -168°; O1-C2-C13-C14 -128°; C2-C13-C14-C15 68°; hydrogen bond O5-H···O1 1.63 Å,0.45
4,O1-C2-C3-C4 -1°; C3-C4-O5-H20 0°; C3-C4-C6-C7 -166°; O1-C2-C13-C14 -106°; C2-C13-C14-C15 69°; hydrogen bond O5-H···O1 1.63 Å,0.62

N[C@H](Cl)c1ccsc1F:

conformer,shape,relative energy (kcal/mol)
1,H10-N1-C2-Cl3 -55°; N1-C2-C4-C5 64°,0.00
2,H10-N1-C2-Cl3 -57°; N1-C2-C4-C5 -152°,0.25
3,H10-N1-C2-Cl3 -65°; N1-C2-C4-C5 48°,2.69
4,H10-N1-C2-Cl3 71°; N1-C2-C4-C5 60°,3.95
5,H10-N1-C2-Cl3 73°; N1-C2-C4-C5 -146°,4.81